Electron affinities of radicals (calculated, gas phase, 298.15 K, ±0.03 eV):

radical: anion | electron affinity (eV)
- [CH2]C(=O)OC(CCN(C)C)Cc1ccccc1: [CH2-]C(=O)OC(CCN(C)C)Cc1ccccc1 | 1.964